# Bonds broken and formed, calculated (isolated molecules, 298.15 K, bond dissociation enthalpies in kJ/mol, ±2 kJ/mol)

CC(=O)CC(=O)C=CCCO + [H][H] (hydrogen) → C=CCCO + CC(=O)CC=O; broken C-C in CC(=O)CC(=O)C=CCCO 414, H-H in [H][H] (hydrogen) 435; formed C-H in C=CCCO 466, C-H in CC(=O)CC=O 372; ΔH 849 - 838 = 11 kJ/mol

CC(=O)CC(=O)C=CCCc1ccccc1 + BrBr (bromine) → BrC=CCCc1ccccc1 + CC(=O)CC(=O)Br; broken C-C in CC(=O)CC(=O)C=CCCc1ccccc1 420, Br-Br in BrBr (bromine) 192; formed C-Br in BrC=CCCc1ccccc1 340, C-Br in CC(=O)CC(=O)Br 285; ΔH 612 - 625 = -13 kJ/mol